# Geometry and vibrations, computed (gas phase, Å, at the energy minimum)

## CN(C)[C@H]1CCC[C@H]1C(C)(C)C, C11H23N

35
C11H23N
H 0.484 -1.501 1.519
C -1.105 1.007 1.811
H -2.141 3.012 0.570
H 0.576 1.605 -1.004
H 1.211 -2.372 -2.221
H 2.531 1.629 0.249
H -0.945 -0.057 1.955
H -1.280 0.446 -2.087
H 3.008 -0.036 1.821
C 1.284 -1.054 0.930
H -0.379 -3.141 -2.209
H -1.317 -2.179 0.558
H 0.627 -3.180 -0.762
H 2.000 -1.849 0.726
C -1.562 -1.594 -0.329
C 1.661 1.388 0.861
C 1.938 0.120 1.694
C -1.117 2.801 0.263
H -1.405 -1.056 -3.009
C 0.746 -0.447 -0.377
H 1.609 -0.403 -1.055
N -0.850 1.384 0.432
H 1.457 2.262 1.479
H -0.449 3.442 0.858
H -2.236 -2.199 -0.939
C -0.745 -0.456 -2.380
C 0.327 -2.564 -1.610
H -0.482 1.556 2.532
H 0.121 -0.169 -2.981
H -1.009 3.075 -0.785
C 0.484 1.044 -0.074
C -0.316 -1.254 -1.148
H -2.089 -0.693 -0.027
H -2.148 1.223 2.045
H 1.512 0.212 2.692

Vibrational wavenumbers, cm⁻¹: 72, 109, 114, 147, 176, 237, 241, 252, 262, 282, 282, 299, 306, 326, 331, 365, 386, 432, 448, 494, 550, 642, 699, 771, 789, 814, 878, 909, 930, 946, 951, 957, 967, 1005, 1025, 1041, 1051, 1057, 1072, 1077, 1118, 1140, 1180, 1196, 1202, 1229, 1249, 1256, 1260, 1288, 1294, 1306, 1314, 1337, 1343, 1364, 1384, 1394, 1396, 1422, 1429, 1442, 1474, 1485, 1487, 1490, 1495, 1498, 1499, 1508, 1511, 1513, 1516, 1524, 1530, 1534, 2942, 2957, 2974, 3018, 3021, 3031, 3046, 3057, 3063, 3067, 3069, 3076, 3085, 3089, 3092, 3096, 3098, 3104, 3112, 3114, 3116, 3141, 3149
Zero-point energy: 860.2 kJ/mol
Entropy at 298.15 K (vibrations below 60 cm^-1 counted as 60): 466.7 J/(mol K)
Rotational constants (GHz): 1.220, 0.788, 0.632

## CC(=O)C[C@H](O)c1ccc(N)cc1, C10H13NO2

26
C10H13NO2
C 2.174 -1.511 -1.025
H -3.052 -0.093 0.308
H -1.681 3.986 0.982
H -1.400 4.168 -0.740
N 3.699 -2.799 0.356
H 2.892 -1.530 -1.834
C -2.103 3.781 -0.002
C 0.317 -1.462 1.034
H -1.566 -0.093 -1.376
H 1.729 -2.646 2.130
O -2.247 -0.583 0.509
C 1.520 -2.136 1.198
H 3.680 -3.542 1.036
C 0.967 -0.843 -1.182
H -0.414 -1.460 1.830
H -3.062 4.277 -0.109
H 0.754 -0.352 -2.124
H 4.133 -3.106 -0.499
C -1.033 1.446 0.013
C 0.025 -0.804 -0.158
C -1.251 -0.026 -0.329
C 2.464 -2.169 0.171
H -0.217 1.863 -0.584
H -0.722 1.532 1.059
O -3.340 1.807 -0.478
C -2.266 2.297 -0.187

Vibrational wavenumbers, cm⁻¹: 24, 42, 62, 80, 102, 166, 215, 225, 268, 317, 328, 380, 414, 430, 454, 496, 541, 558, 571, 611, 648, 651, 736, 781, 830, 836, 840, 853, 882, 953, 963, 979, 987, 1034, 1085, 1098, 1124, 1144, 1192, 1196, 1218, 1235, 1252, 1302, 1340, 1348, 1355, 1386, 1403, 1433, 1453, 1471, 1473, 1486, 1562, 1636, 1658, 1676, 1759, 3006, 3031, 3047, 3076, 3118, 3159, 3166, 3171, 3179, 3208, 3564, 3665, 3782
Zero-point energy: 566.5 kJ/mol
Entropy at 298.15 K (vibrations below 60 cm^-1 counted as 60): 475.9 J/(mol K)
Rotational constants (GHz): 2.207, 0.345, 0.327